Computed conformers (gas phase, atoms numbered as in the SMILES, hydrogens last, ±0.1 kcal/mol):

**c1onnc1CS[C@@H]1CC[C@H]2CCCS[C@@H]2C1**

conformer,shape,energy above the lowest (kcal/mol)
1,N4-C5-C6-S7 -91°; C5-C6-S7-C8 59°; C6-S7-C8-C9 -172°; S7 on C8 equatorial; C12 on C11 equatorial; S15 on C16 equatorial; C10 on C11 equatorial; C17 on C16 equatorial,0.00
2,N4-C5-C6-S7 96°; C5-C6-S7-C8 -57°; C6-S7-C8-C9 -64°; S7 on C8 equatorial; C12 on C11 equatorial; S15 on C16 equatorial; C10 on C11 equatorial; C17 on C16 equatorial,0.04
3,N4-C5-C6-S7 153°; C5-C6-S7-C8 -86°; C6-S7-C8-C9 59°; S7 on C8 equatorial; C12 on C11 equatorial; S15 on C16 equatorial; C10 on C11 equatorial; C17 on C16 equatorial,1.47
4,N4-C5-C6-S7 157°; C5-C6-S7-C8 160°; C6-S7-C8-C9 -175°; S7 on C8 equatorial; C12 on C11 equatorial; S15 on C16 equatorial; C10 on C11 equatorial; C17 on C16 equatorial,1.71
5,N4-C5-C6-S7 -62°; C5-C6-S7-C8 -63°; C6-S7-C8-C9 84°; S7 on C8 equatorial; C12 on C11 equatorial; S15 on C16 equatorial; C10 on C11 equatorial; C17 on C16 equatorial,1.99

**CC(C)c1ccc2ccc(Cl)nc2c1**

conformer,shape,energy above the lowest (kcal/mol)
1,C1-C2-C4-C5 62°,0.00
2,C1-C2-C4-C5 118°,0.41

**c1ccc(-c2cncc(-c3ccccc3)c2)cc1**

conformer,shape,energy above the lowest (kcal/mol)
1,C3-C4-C5-C6 140°; C8-C9-C10-C11 140°,0.00
2,C3-C4-C5-C6 141°; C8-C9-C10-C11 -141°,0.06

**N=C(COc1ccccc1)OCCF**

conformer,shape,energy above the lowest (kcal/mol)
1,N1-C2-C3-O4 11°; C2-C3-O4-C5 80°; C3-O4-C5-C6 -7°; N1-C2-O11-C12 1°; C2-O11-C12-C13 -79°,0.00
2,N1-C2-C3-O4 1°; C2-C3-O4-C5 180°; C3-O4-C5-C6 0°; N1-C2-O11-C12 0°; C2-O11-C12-C13 81°,0.19
3,N1-C2-C3-O4 2°; C2-C3-O4-C5 -180°; C3-O4-C5-C6 0°; N1-C2-O11-C12 2°; C2-O11-C12-C13 -180°,0.38
4,N1-C2-C3-O4 9°; C2-C3-O4-C5 82°; C3-O4-C5-C6 -9°; N1-C2-O11-C12 1°; C2-O11-C12-C13 -177°,0.41
5,N1-C2-C3-O4 8°; C2-C3-O4-C5 80°; C3-O4-C5-C6 -8°; N1-C2-O11-C12 2°; C2-O11-C12-C13 178°,0.50

**OCC[C@@]1(Cl)CC[C@@H]2C[C@@H](NCS)[C@H]2C1**

conformer,shape,energy above the lowest (kcal/mol)
1,H16-O1-C2-C3 58°; O1-C2-C3-C4 -86°; C2-C3-C4-Cl5 56°; C9-C10-N11-C12 180°; C10-N11-C12-S13 63°; C3 on C4 equatorial; Cl5 on C4 axial; C9 on C8 equatorial; C10 on C14 equatorial,0.00
2,H16-O1-C2-C3 -177°; O1-C2-C3-C4 176°; C2-C3-C4-Cl5 -63°; C9-C10-N11-C12 177°; C10-N11-C12-S13 65°; C3 on C4 equatorial; Cl5 on C4 axial; C9 on C8 equatorial; C10 on C14 equatorial,0.33
3,H16-O1-C2-C3 70°; O1-C2-C3-C4 76°; C2-C3-C4-Cl5 65°; C9-C10-N11-C12 179°; C10-N11-C12-S13 64°; C3 on C4 equatorial; Cl5 on C4 axial; C9 on C8 equatorial; C10 on C14 equatorial,0.61
4,H16-O1-C2-C3 179°; O1-C2-C3-C4 79°; C2-C3-C4-Cl5 65°; C9-C10-N11-C12 -180°; C10-N11-C12-S13 176°; C3 on C4 equatorial; Cl5 on C4 axial; C9 on C8 equatorial; C10 on C14 equatorial,1.07
5,H16-O1-C2-C3 -180°; O1-C2-C3-C4 -79°; C2-C3-C4-Cl5 -62°; C9-C10-N11-C12 -82°; C10-N11-C12-S13 -174°; C3 on C4 equatorial; Cl5 on C4 axial; C9 on C8 equatorial; C10 on C14 equatorial,1.83

**NCc1cccc(S(=O)(=O)NCO)c1**

conformer,shape,energy above the lowest (kcal/mol)
1,H15-N1-C2-C3 -68°; N1-C2-C3-C4 -42°; C6-C7-S8-O9 12°; C7-S8-N11-C12 89°; S8-N11-C12-O13 73°; hydrogen bond O13-H···O9 2.15 Å,0.00
2,H15-N1-C2-C3 -70°; N1-C2-C3-C4 -40°; C6-C7-S8-O9 -146°; C7-S8-N11-C12 -89°; S8-N11-C12-O13 -72°; hydrogen bond O13-H···O10 2.14 Å,0.08
3,H15-N1-C2-C3 58°; N1-C2-C3-C4 90°; C6-C7-S8-O9 -172°; C7-S8-N11-C12 89°; S8-N11-C12-O13 73°; hydrogen bond O13-H···O9 2.15 Å,0.51
4,H15-N1-C2-C3 59°; N1-C2-C3-C4 94°; C6-C7-S8-O9 -35°; C7-S8-N11-C12 89°; S8-N11-C12-O13 73°; hydrogen bond O13-H···O10 2.15 Å,0.51
5,H15-N1-C2-C3 69°; N1-C2-C3-C4 -137°; C6-C7-S8-O9 -152°; C7-S8-N11-C12 69°; S8-N11-C12-O13 139°,3.00